Bond dissociation enthalpies of Nc1ccc(-c2ccccc2)s1, calculated (isolated molecules, 298.15 K, from a machine-learned potential, ±0.5 kcal/mol):

bond: radicals formed; bond dissociation enthalpy (kcal/mol)
- C-C: Nc1cc[c]s1 + [c]1ccccc1; 123.5
- C-H: Nc1[c]cc(-c2ccccc2)s1 + [H]; 116.0
- C-H: Nc1c[c]c(-c2ccccc2)s1 + [H]; 114.5
- C-H: Nc1ccc(-c2cc[c]cc2)s1 + [H]; 113.1
- C-H: Nc1ccc(-c2c[c]ccc2)s1 + [H]; 112.5
- C-H: Nc1ccc(-c2[c]cccc2)s1 + [H]; 112.3
- C-N: [NH2] + [c]1ccc(-c2ccccc2)s1; 104.9
- N-H: [NH]c1ccc(-c2ccccc2)s1 + [H]; 78.3